**Calculated bond lengths and angles (gas phase, atoms numbered as in the SMILES, hydrogens last)**

COC(=O)c1ccc(-c2ccc(Cl)cc2)cc1:

| bond | length (Å) |
| --- | --- |
| C1-O2 | 1.431 |
| O2-C3 | 1.343 |
| C3=O4 | 1.207 |
| C3-C5 | 1.485 |
| C5:C6 | 1.394 |
| C6:C7 | 1.386 |
| C7:C8 | 1.399 |
| C8-C9 | 1.478 |
| C9:C10 | 1.397 |
| C10:C11 | 1.388 |
| C11:C12 | 1.388 |
| C12-Cl13 | 1.730 |
| C12:C14 | 1.388 |
| C14:C15 | 1.388 |
| C8:C16 | 1.398 |
| C16:C17 | 1.388 |
| C17:C5 | 1.394 |
| C15:C9 | 1.397 |
| C1-H18 | 1.084 |
| C1-H19 | 1.087 |
| C1-H20 | 1.087 |
| C6-H21 | 1.080 |
| C7-H22 | 1.081 |
| C10-H23 | 1.081 |
| C11-H24 | 1.080 |
| C14-H25 | 1.080 |
| C15-H26 | 1.081 |
| C16-H27 | 1.081 |
| C17-H28 | 1.079 |

| angle | value (degrees) |
| --- | --- |
| C1-O2-C3 | 114.2 |
| O2-C3-O4 | 123.2 |
| O2-C3-C5 | 112.5 |
| O4-C3-C5 | 124.3 |
| C3-C5-C6 | 118.0 |
| C3-C5-C17 | 122.3 |
| C6-C5-C17 | 119.7 |
| C5-C6-C7 | 120.1 |
| C6-C7-C8 | 120.7 |
| C7-C8-C9 | 120.7 |
| C7-C8-C16 | 118.6 |
| C9-C8-C16 | 120.7 |
| C8-C9-C10 | 120.8 |
| C8-C9-C15 | 120.8 |

O=C(CCc1ccccn1)c1nccc2ccccc12:

| bond | length (Å) |
| --- | --- |
| O1=C2 | 1.214 |
| C2-C3 | 1.513 |
| C3-C4 | 1.521 |
| C4-C5 | 1.507 |
| C5:C6 | 1.397 |
| C6:C7 | 1.384 |
| C7:C8 | 1.391 |
| C8:C9 | 1.386 |
| C9:N10 | 1.338 |
| C2-C11 | 1.503 |
| C11:N12 | 1.315 |
| N12:C13 | 1.358 |
| C13:C14 | 1.367 |
| C14:C15 | 1.414 |
| C15:C16 | 1.416 |
| C16:C17 | 1.370 |
| C17:C18 | 1.413 |
| C18:C19 | 1.371 |
| C19:C20 | 1.418 |
| N10:C5 | 1.335 |
| C20:C11 | 1.427 |
| C20:C15 | 1.416 |
| C3-H21 | 1.092 |
| C3-H22 | 1.086 |
| C4-H23 | 1.091 |
| C4-H24 | 1.092 |
| C6-H25 | 1.081 |
| C7-H26 | 1.081 |
| C8-H27 | 1.080 |
| C9-H28 | 1.083 |
| C13-H29 | 1.081 |
| C14-H30 | 1.081 |
| C16-H31 | 1.082 |
| C17-H32 | 1.081 |
| C18-H33 | 1.081 |
| C19-H34 | 1.078 |

| angle | value (degrees) |
| --- | --- |
| O1-C2-C3 | 121.4 |
| O1-C2-C11 | 121.0 |
| C3-C2-C11 | 117.6 |
| C2-C3-C4 | 110.2 |
| C3-C4-C5 | 112.1 |
| C4-C5-C6 | 121.0 |
| C4-C5-N10 | 117.0 |
| C6-C5-N10 | 122.0 |
| C5-C6-C7 | 119.2 |
| C6-C7-C8 | 118.8 |
| C7-C8-C9 | 118.2 |
| C8-C9-N10 | 123.4 |
| C9-N10-C5 | 118.4 |
| C2-C11-N12 | 114.3 |

CC(=O)N[C@@H](CCc1ccccc1)[C@H]1CCOC1:

| bond | length (Å) |
| --- | --- |
| C1-C2 | 1.509 |
| C2=O3 | 1.221 |
| C2-N4 | 1.359 |
| N4-C5 | 1.454 |
| C5-C6 | 1.526 |
| C6-C7 | 1.533 |
| C7-C8 | 1.506 |
| C8:C9 | 1.397 |
| C9:C10 | 1.390 |
| C10:C11 | 1.392 |
| C11:C12 | 1.390 |
| C12:C13 | 1.392 |
| C5-C14 | 1.531 |
| C14-C15 | 1.545 |
| C15-C16 | 1.525 |
| C16-O17 | 1.417 |
| O17-C18 | 1.422 |
| C13:C8 | 1.395 |
| C18-C14 | 1.541 |
| C1-H19 | 1.088 |
| C1-H20 | 1.087 |
| C1-H21 | 1.087 |
| N4-H22 | 1.005 |
| C5-H23 | 1.090 |
| C6-H24 | 1.093 |
| C6-H25 | 1.093 |
| C7-H26 | 1.092 |
| C7-H27 | 1.091 |
| C9-H28 | 1.083 |
| C10-H29 | 1.081 |
| C11-H30 | 1.081 |
| C12-H31 | 1.081 |
| C13-H32 | 1.082 |
| C14-H33 | 1.091 |
| C15-H34 | 1.088 |
| C15-H35 | 1.091 |
| C16-H36 | 1.097 |
| C16-H37 | 1.087 |
| C18-H38 | 1.088 |
| C18-H39 | 1.095 |

| angle | value (degrees) |
| --- | --- |
| C1-C2-O3 | 121.6 |
| C1-C2-N4 | 115.4 |
| O3-C2-N4 | 123.0 |
| C2-N4-C5 | 123.4 |
| N4-C5-C6 | 110.6 |
| N4-C5-C14 | 110.9 |
| C6-C5-C14 | 112.6 |
| C5-C6-C7 | 112.9 |
| C6-C7-C8 | 112.3 |
| C7-C8-C9 | 119.9 |
| C7-C8-C13 | 121.4 |
| C9-C8-C13 | 118.7 |
| C8-C9-C10 | 120.9 |
| C9-C10-C11 | 120.0 |

FC(F)(F)[C@@H]1CCCc2nsnc21:

| bond | length (Å) |
| --- | --- |
| F1-C2 | 1.340 |
| C2-F3 | 1.332 |
| C2-F4 | 1.340 |
| C2-C5 | 1.520 |
| C5-C6 | 1.536 |
| C6-C7 | 1.528 |
| C7-C8 | 1.528 |
| C8-C9 | 1.496 |
| C9:N10 | 1.324 |
| N10:S11 | 1.626 |
| S11:N12 | 1.624 |
| N12:C13 | 1.323 |
| C13-C5 | 1.502 |
| C13:C9 | 1.422 |
| C5-H14 | 1.091 |
| C6-H15 | 1.088 |
| C6-H16 | 1.092 |
| C7-H17 | 1.089 |
| C7-H18 | 1.089 |
| C8-H19 | 1.089 |
| C8-H20 | 1.093 |

| angle | value (degrees) |
| --- | --- |
| F1-C2-F3 | 107.2 |
| F1-C2-F4 | 107.0 |
| F1-C2-C5 | 112.7 |
| F3-C2-F4 | 107.2 |
| F3-C2-C5 | 111.7 |
| F4-C2-C5 | 110.8 |
| C2-C5-C6 | 112.4 |
| C2-C5-C13 | 111.0 |
| C6-C5-C13 | 110.0 |
| C5-C6-C7 | 113.3 |
| C6-C7-C8 | 111.3 |
| C7-C8-C9 | 110.6 |
| C8-C9-N10 | 123.2 |
| C8-C9-C13 | 123.6 |

O=C(O)c1ccc2c([N+](=O)[O-])c[nH]c2c1:

| bond | length (Å) |
| --- | --- |
| O1=C2 | 1.206 |
| C2-O3 | 1.347 |
| C2-C4 | 1.482 |
| C4:C5 | 1.409 |
| C5:C6 | 1.381 |
| C6:C7 | 1.401 |
| C7:C8 | 1.429 |
| C8-N9 | 1.426 |
| N9=O10 | 1.226 |
| N9-O11 | 1.226 |
| C8:C12 | 1.371 |
| C12:N13 | 1.358 |
| N13:C14 | 1.382 |
| C14:C15 | 1.388 |
| C15:C4 | 1.387 |
| C14:C7 | 1.411 |
| O3-H16 | 0.965 |
| C5-H17 | 1.079 |
| C6-H18 | 1.078 |
| C12-H19 | 1.075 |
| N13-H20 | 1.003 |
| C15-H21 | 1.081 |

| angle | value (degrees) |
| --- | --- |
| O1-C2-O3 | 122.3 |
| O1-C2-C4 | 124.6 |
| O3-C2-C4 | 113.1 |
| C2-C4-C5 | 121.7 |
| C2-C4-C15 | 116.9 |
| C5-C4-C15 | 121.4 |
| C4-C5-C6 | 121.3 |
| C5-C6-C7 | 118.3 |
| C6-C7-C8 | 135.4 |
| C6-C7-C14 | 119.5 |
| C8-C7-C14 | 105.1 |
| C7-C8-N9 | 127.5 |
| C7-C8-C12 | 108.9 |
| N9-C8-C12 | 123.6 |

CC[C@@H]1SCS[C@@H]1NC(=O)[C@@]1(C)CC[C@@H]2OCC[C@]2(C(F)F)CC1:

| bond | length (Å) |
| --- | --- |
| C1-C2 | 1.522 |
| C2-C3 | 1.522 |
| C3-S4 | 1.813 |
| S4-C5 | 1.795 |
| C5-S6 | 1.824 |
| S6-C7 | 1.819 |
| C7-N8 | 1.440 |
| N8-C9 | 1.361 |
| C9=O10 | 1.221 |
| C9-C11 | 1.536 |
| C11-C12 | 1.534 |
| C11-C13 | 1.530 |
| C13-C14 | 1.527 |
| C14-C15 | 1.518 |
| C15-O16 | 1.419 |
| O16-C17 | 1.420 |
| C17-C18 | 1.532 |
| C18-C19 | 1.549 |
| C19-C20 | 1.516 |
| C20-F21 | 1.363 |
| C20-F22 | 1.362 |
| C19-C23 | 1.537 |
| C23-C24 | 1.531 |
| C7-C3 | 1.533 |
| C24-C11 | 1.541 |
| C19-C15 | 1.549 |
| C1-H25 | 1.089 |
| C1-H26 | 1.089 |
| C1-H27 | 1.090 |
| C2-H28 | 1.092 |
| C2-H29 | 1.092 |
| C3-H30 | 1.094 |
| C5-H31 | 1.087 |
| C5-H32 | 1.087 |
| C7-H33 | 1.089 |
| N8-H34 | 1.004 |
| C12-H35 | 1.089 |
| C12-H36 | 1.091 |
| C12-H37 | 1.091 |
| C13-H38 | 1.088 |
| C13-H39 | 1.090 |
| C14-H40 | 1.090 |
| C14-H41 | 1.095 |
| C15-H42 | 1.098 |
| C17-H43 | 1.086 |
| C17-H44 | 1.094 |
| C18-H45 | 1.087 |
| C18-H46 | 1.088 |
| C20-H47 | 1.090 |
| C23-H48 | 1.091 |
| C23-H49 | 1.090 |
| C24-H50 | 1.092 |
| C24-H51 | 1.093 |

| angle | value (degrees) |
| --- | --- |
| C1-C2-C3 | 112.8 |
| C2-C3-S4 | 111.8 |
| C2-C3-C7 | 113.5 |
| S4-C3-C7 | 106.2 |
| C3-S4-C5 | 92.1 |
| S4-C5-S6 | 108.9 |
| C5-S6-C7 | 97.2 |
| S6-C7-N8 | 110.4 |
| S6-C7-C3 | 108.1 |
| N8-C7-C3 | 113.2 |
| C7-N8-C9 | 122.0 |
| N8-C9-O10 | 121.5 |
| N8-C9-C11 | 115.9 |
| O10-C9-C11 | 122.5 |